# Calculated vibrations (gas phase, harmonic)

## CC(=O)C=C=CCc1ccc(N)cc1, C12H13NO

Frequencies (harmonic, cm-1): 23, 32, 44, 76, 86, 117, 150, 210, 246, 275, 300, 358, 380, 400, 416, 465, 484, 520, 539, 561, 616, 652, 671, 728, 730, 787, 811, 829, 840, 860, 894, 939, 949, 953, 970, 1013, 1034, 1047, 1092, 1109, 1143, 1198, 1199, 1236, 1257, 1270, 1307, 1339, 1346, 1357, 1396, 1426, 1472, 1473, 1481, 1485, 1562, 1634, 1658, 1676, 1742, 2008, 3031, 3047, 3071, 3119, 3144, 3162, 3166, 3166, 3173, 3179, 3183, 3568, 3671
Zero-point energy: 5.986 eV
Entropy at 298.15 K (vibrations below 60 cm^-1 counted as 60): 495.7 J/(mol K)
Rotational constants (GHz): 0.881, 0.492, 0.386

## CC[C@](O)(Cc1ccccc1)N(C)C, C12H19NO

Frequencies (harmonic, cm-1): 27, 58, 70, 89, 102, 194, 213, 226, 241, 246, 265, 297, 332, 364, 401, 410, 425, 437, 479, 498, 517, 561, 627, 630, 708, 713, 777, 788, 835, 859, 880, 931, 970, 972, 987, 1004, 1018, 1022, 1038, 1052, 1071, 1088, 1100, 1122, 1140, 1173, 1183, 1191, 1202, 1228, 1237, 1267, 1308, 1313, 1338, 1345, 1365, 1366, 1415, 1420, 1439, 1466, 1483, 1488, 1490, 1502, 1510, 1512, 1517, 1519, 1529, 1535, 1631, 1653, 2960, 2964, 3046, 3047, 3071, 3080, 3080, 3090, 3113, 3121, 3136, 3144, 3162, 3173, 3180, 3190, 3198, 3207, 3768
Zero-point energy: 7.943 eV
Entropy at 298.15 K (vibrations below 60 cm^-1 counted as 60): 497.4 J/(mol K)
Rotational constants (GHz): 1.144, 0.466, 0.398

## COC[C@H]1CCC=C[C@H]1c1ccncc1, C13H17NO

Frequencies (harmonic, cm-1): 36, 71, 86, 102, 119, 139, 190, 223, 245, 259, 291, 340, 384, 393, 406, 439, 526, 546, 560, 636, 677, 715, 747, 766, 796, 841, 878, 896, 900, 947, 962, 985, 990, 997, 1004, 1010, 1028, 1073, 1088, 1093, 1107, 1121, 1132, 1169, 1176, 1188, 1210, 1222, 1242, 1246, 1250, 1273, 1274, 1311, 1314, 1332, 1370, 1379, 1389, 1394, 1426, 1433, 1447, 1481, 1485, 1500, 1502, 1512, 1525, 1529, 1604, 1643, 1702, 2973, 2993, 3005, 3017, 3026, 3036, 3050, 3055, 3062, 3080, 3136, 3149, 3167, 3169, 3171, 3198, 3200
Zero-point energy: 7.548 eV
Entropy at 298.15 K (vibrations below 60 cm^-1 counted as 60): 483.0 J/(mol K)
Rotational constants (GHz): 0.725, 0.568, 0.373